# Bond dissociation enthalpies of C=C(COC=CC(C)(C)C)c1ccc(F)cc1, calculated (isolated molecules, 298.15 K, from a machine-learned potential, ±0.03 eV)

bond: radicals formed | bond dissociation enthalpy (eV)
C-O: [CH2]C(=C)c1ccc(F)cc1 + CC(C)(C)C=C[O] | 2.109
C-C: C=C(COC=C[C](C)C)c1ccc(F)cc1 + methyl radical, [CH3] | 3.210
C-H: C=C([CH]OC=CC(C)(C)C)c1ccc(F)cc1 + hydrogen atom, [H] | 3.601
C-C: C=[C]c1ccc(F)cc1 + [CH2]OC=CC(C)(C)C | 3.958
C-C: [CH]=COCC(=C)c1ccc(F)cc1 + tert-butyl radical, C[C](C)C | 4.258
C-O: C=C(C[O])c1ccc(F)cc1 + [CH]=CC(C)(C)C | 4.341
C-H: [CH2]C(C)(C)C=COCC(=C)c1ccc(F)cc1 + hydrogen atom, [H] | 4.438
C-H: C=C(CO[C]=CC(C)(C)C)c1ccc(F)cc1 + hydrogen atom, [H] | 4.691
C-H: C=C(COC=[C]C(C)(C)C)c1ccc(F)cc1 + hydrogen atom, [H] | 4.697
C-H: [CH]=C(COC=CC(C)(C)C)c1ccc(F)cc1 + hydrogen atom, [H] | 4.854
C-H: C=C(COC=CC(C)(C)C)c1[c]cc(F)cc1 + hydrogen atom, [H] | 4.863
C-C: C=[C]COC=CC(C)(C)C + Fc1cc[c]cc1 | 4.986
C-H: C=C(COC=CC(C)(C)C)c1c[c]c(F)cc1 + hydrogen atom, [H] | 4.988
C-F: C=C(COC=CC(C)(C)C)c1cc[c]cc1 + fluorine atom, [F] | 5.494